Computed geometry (gas phase, Å, at the energy minimum)

19
C5H11BrOSi
Br -1.495 3.957 -0.043
H -0.087 -1.789 2.491
C -0.277 1.652 -1.122
O -0.410 1.040 0.067
Si 0.079 -0.523 0.387
H 0.187 1.095 -1.931
C -0.365 -0.787 2.163
H 2.270 -1.657 0.318
C -0.834 -1.685 -0.741
H -1.438 -0.666 2.315
H -0.561 3.362 -2.322
C -0.681 2.899 -1.359
H 2.173 -0.425 -0.934
C 1.912 -0.650 0.101
H -1.911 -1.599 -0.601
H -0.549 -2.720 -0.541
H -0.615 -1.483 -1.790
H 0.148 -0.067 2.801
H 2.455 0.046 0.742
SMILES: C[Si](C)(C)O/C=C\Br

28
C8H16O4
C 0.851 -0.640 -0.604
C 0.891 -1.588 2.176
O -0.100 -0.713 1.649
H -1.975 -0.834 -0.230
C 0.327 0.139 0.629
C 1.740 0.106 -1.556
O 0.538 -1.797 -0.763
O 1.415 0.942 1.031
H 1.882 -0.496 -2.449
C -1.975 -0.819 -2.702
H -1.701 -1.800 -2.305
H 1.181 -2.339 1.445
H 1.295 1.065 -1.813
H 0.501 2.626 1.844
H -3.065 -0.732 -2.730
H 2.109 2.190 2.449
O -1.403 0.208 -1.922
C 1.148 1.796 2.131
C -1.891 0.195 -0.594
C -0.907 0.967 0.259
H 2.696 0.305 -1.074
H -2.884 0.656 -0.558
H -1.384 1.269 1.192
H -0.597 1.861 -0.281
H 1.770 -1.030 2.500
H -1.584 -0.714 -3.710
H 0.434 -2.072 3.033
H 0.688 1.249 2.954
SMILES: COCCC(OC)(OC)C(C)=O

23
C9H7F3N2O2
H 0.876 1.952 -0.926
O -3.322 3.187 0.919
F 1.242 -1.367 1.661
H 3.372 -1.183 -0.840
H -0.994 -1.830 -0.240
F 3.247 -2.141 1.555
C 1.257 -0.687 -1.214
C -2.159 -0.107 0.305
H 1.569 -0.291 -2.174
C 2.425 -1.194 1.086
O -4.281 1.275 1.258
H -1.133 3.114 -0.019
N -3.345 1.966 0.885
C -2.161 1.278 0.355
C 0.057 -0.014 -0.642
C 2.379 -1.241 -0.412
H 1.779 -2.584 -1.831
C -1.037 -0.752 -0.198
C 0.026 1.379 -0.582
C -1.086 2.038 -0.079
H -3.019 -0.656 0.654
N 1.396 -2.129 -1.013
F 2.911 -0.013 1.491
SMILES: O=[N+]([O-])c1ccc([C@@H]2N[C@@H]2C(F)(F)F)cc1

23
C9H7F3N2O2
N 0.463 1.080 2.229
N -0.772 0.446 -4.149
H 0.062 1.186 3.155
F 2.314 -0.733 4.057
C 1.123 -0.211 2.110
O -0.197 1.370 -4.706
C -0.221 -0.005 1.515
H 0.922 1.835 -0.101
H -1.040 -0.493 2.027
H 0.694 2.010 -2.588
F 0.178 -1.011 4.108
C -0.635 0.340 -2.691
C 0.180 1.245 -2.028
C -0.376 0.140 0.045
O -1.452 -0.396 -4.716
H -1.734 -1.517 -0.110
F 1.419 -2.364 2.972
C 1.258 -1.085 3.318
C -1.331 -0.657 -2.027
C 0.307 1.138 -0.650
H -1.957 -1.335 -2.585
H 1.992 -0.234 1.467
C -1.197 -0.748 -0.649
SMILES: O=[N+]([O-])c1ccc([C@@H]2N[C@H]2C(F)(F)F)cc1